## Bond lengths and angles, computed (isolated molecules, atoms numbered as in the SMILES, hydrogens last)

### C#C[C@H]1C[C@](C(=C)/C=C\NN)(C(=O)O)[C@@]1(C=C)NO

bond: length (Å)
C1#C2: 1.207
C2-C3: 1.452
C3-C4: 1.547
C4-C5: 1.544
C5-C6: 1.511
C6=C7: 1.340
C6-C8: 1.471
C8=C9: 1.347
C9-N10: 1.386
N10-N11: 1.419
C5-C12: 1.514
C12=O13: 1.204
C12-O14: 1.348
C5-C15: 1.609
C15-C16: 1.497
C16=C17: 1.330
C15-N18: 1.454
N18-O19: 1.435
C15-C3: 1.553

angle: value (degrees)
C1-C2-C3: 178.7
C2-C3-C4: 118.8
C2-C3-C15: 117.9
C4-C3-C15: 90.0
C3-C4-C5: 89.9
C4-C5-C6: 118.4
C4-C5-C12: 109.8
C4-C5-C15: 88.1
C6-C5-C12: 111.9
C6-C5-C15: 118.4
C12-C5-C15: 107.9
C5-C6-C7: 119.7
C5-C6-C8: 118.0
C7-C6-C8: 122.3

### C#C[C@H]1C[C@](C(=O)NC)(S(N)(=O)=O)[C@@](F)(CN)[C@]1(C=O)C(F)(F)F

bond: length (Å)
C1#C2: 1.205
C2-C3: 1.465
C3-C4: 1.542
C4-C5: 1.537
C5-C6: 1.540
C6=O7: 1.226
C6-N8: 1.339
N8-C9: 1.449
C5-S10: 1.828
S10-N11: 1.615
S10=O12: 1.436
S10=O13: 1.419
C5-C14: 1.562
C14-F15: 1.395
C14-C16: 1.521
C16-N17: 1.468
C14-C18: 1.570
C18-C19: 1.550
C19=O20: 1.202
C18-C21: 1.538
C21-F22: 1.327
C21-F23: 1.335
C21-F24: 1.344
C18-C3: 1.570

angle: value (degrees)
C1-C2-C3: 176.0
C2-C3-C4: 111.4
C2-C3-C18: 115.5
C4-C3-C18: 105.0
C3-C4-C5: 103.7
C4-C5-C6: 109.4
C4-C5-S10: 108.3
C4-C5-C14: 100.7
C6-C5-S10: 110.0
C6-C5-C14: 110.4
S10-C5-C14: 117.5
C5-C6-O7: 120.9
C5-C6-N8: 116.8
O7-C6-N8: 122.2

### C#C[C@H]1C[C@H](C(=O)O)[C@@H](OC=C)CS1

bond: length (Å)
C1#C2: 1.206
C2-C3: 1.460
C3-C4: 1.531
C4-C5: 1.533
C5-C6: 1.509
C6=O7: 1.203
C6-O8: 1.346
C5-C9: 1.521
C9-O10: 1.425
O10-C11: 1.358
C11=C12: 1.333
C9-C13: 1.520
C13-S14: 1.801
S14-C3: 1.821

angle: value (degrees)
C1-C2-C3: 177.4
C2-C3-C4: 111.8
C2-C3-S14: 111.4
C4-C3-S14: 110.8
C3-C4-C5: 112.7
C4-C5-C6: 108.0
C4-C5-C9: 112.3
C6-C5-C9: 108.9
C5-C6-O7: 124.7
C5-C6-O8: 112.3
O7-C6-O8: 123.0
C5-C9-O10: 105.4
C5-C9-C13: 111.8
O10-C9-C13: 109.9

### C#C[C@H]1C[C@@H](C(=O)O)[C@@H](OC=C)CS1

bond: length (Å)
C1#C2: 1.205
C2-C3: 1.457
C3-C4: 1.528
C4-C5: 1.523
C5-C6: 1.513
C6=O7: 1.200
C6-O8: 1.350
C5-C9: 1.528
C9-O10: 1.419
O10-C11: 1.356
C11=C12: 1.333
C9-C13: 1.524
C13-S14: 1.801
S14-C3: 1.822

angle: value (degrees)
C1-C2-C3: 178.8
C2-C3-C4: 111.5
C2-C3-S14: 107.8
C4-C3-S14: 111.3
C3-C4-C5: 111.8
C4-C5-C6: 110.3
C4-C5-C9: 113.8
C6-C5-C9: 109.9
C5-C6-O7: 125.6
C5-C6-O8: 111.6
O7-C6-O8: 122.7
C5-C9-O10: 106.1
C5-C9-C13: 111.9
O10-C9-C13: 112.3